**Reaction enthalpies from bond strengths (computed, gas phase, 298.15 K, bond dissociation enthalpies in kJ/mol, ±1.8 kJ/mol)**

OCCOCF + hydrogen fluoride (F) → FCF + ethylene glycol (OCCO)
Broken: C-O in OCCOCF 395, F-H in hydrogen fluoride (F) 570
Formed: C-F in FCF 501, O-H in ethylene glycol (OCCO) 442
ΔH = 965 - 943 = 22 kJ/mol